Computed acidities (isolated molecules, 298.15 K, ±0.5 kcal/mol)

Oc1cnccc1S

| ion formed | atom | deprotonation enthalpy (kcal/mol) |
| --- | --- | --- |
| Oc1cnccc1[S-] | S | 321.1 |
| [O-]c1cnccc1S | O | 333.1 |

O=CCNC(=O)C[SiH3]

| ion formed | atom | deprotonation enthalpy (kcal/mol) |
| --- | --- | --- |
| O=CC[N-]C(=O)C[SiH3] | N | 346.8 |
| O=C[CH-]NC(=O)C[SiH3] | C | 348.1 |
| O=CCNC(=O)[CH-][SiH3] | C | 354.4 |

CC#CCC(=O)C(O)F

| ion formed | atom | deprotonation enthalpy (kcal/mol) |
| --- | --- | --- |
| CC#C[CH-]C(=O)C(O)F | C | 337.3 |
| CC#CCC(=O)C([O-])F | O | 342.7 |
| CC#CCC(=O)[C-](O)F | C | 364.2 |